# Conformers of C#C[C@@H]1C[C@@H](/C=N/c2[nH]ccc2OC)[C@H](C(N)=O)S1, computed (gas phase, atoms numbered as in the SMILES, hydrogens last, machine-learned potential, ±0.4 kJ/mol)

| conformer | shape | energy above the lowest (kJ/mol) |
| --- | --- | --- |
| 1 | C4-C5-C6-N7 -7°; C6-N7-C8-N9 -180°; C11-C12-O13-C14 1°; C5-C15-C16-N17 -117°; C15-C16-N17-H33 -180° | 0.00 |
| 2 | C4-C5-C6-N7 -11°; C6-N7-C8-N9 178°; C11-C12-O13-C14 2°; C5-C15-C16-N17 -118°; C15-C16-N17-H33 -180° | 0.05 |
| 3 | C4-C5-C6-N7 123°; C6-N7-C8-N9 179°; C11-C12-O13-C14 1°; C5-C15-C16-N17 -121°; C15-C16-N17-H33 179° | 3.86 |
| 4 | C4-C5-C6-N7 126°; C6-N7-C8-N9 -175°; C11-C12-O13-C14 -1°; C5-C15-C16-N17 162°; C15-C16-N17-H33 12° | 13.98 |